Calculated enthalpies of isomers of C5H10O2Si (isolated molecules, 298.15 K, ±1.5 kJ/mol)

isomer,ΔH relative to the lowest isomer listed (kJ/mol)
C/C(O)=C/C(=O)C[SiH3],0.0
CC(=O)CC(=O)C[SiH3],16.0
C=CCC(=O)OC[SiH3],75.2
CC(=O)/C=C/[C@H](O)[SiH3],98.5
O=C(C[SiH3])C[C@H]1CO1,138.0
C=CO[C@H](O)/C=C/[SiH3],163.4
C=CO[C@H]([SiH3])/C=C\O,185.1
C=C[C@H]([SiH3])O/C=C\O,202.8